## Heats of reaction (calculated, isolated molecules, 298.15 K, ±0.03 eV)

reaction: type | ΔH (eV)
OCc1ccc(CCBr)o1 ⇌ C=Cc1ccc(CO)o1 + hydrogen bromide (Br): reverse of the addition of hydrogen bromide to the C=C bond | 0.590
C=Cc1oc(CO)cc1[N+](=O)[O-] + water (O) ⇌ C=Cc1ccc(CO)o1 + nitric acid (O[N+](=O)[O-]): reverse of the nitration of the aromatic ring with nitric acid | 1.188